Computed geometry and vibrations of C#C[C@H]1COC[C@H](N)[C@H]1P(C)C, C9H16NOP (gas phase, Å, at the energy minimum)

28
C#C[C@H]1COC[C@H](N)[C@H]1P(C)C
H -0.384 3.664 1.440
O 0.622 -2.735 -0.283
H 2.086 -1.721 0.761
P -1.091 1.528 0.575
H -1.033 -3.429 0.627
C 0.978 -0.306 -0.417
H -3.154 -1.301 -2.555
H 2.724 0.561 -1.023
H -1.799 -1.164 1.419
H 2.314 -1.906 -0.991
C -2.570 -1.286 -1.668
H 0.116 -2.606 1.710
H 0.538 -0.266 -1.416
C -1.116 -1.263 0.572
H 0.334 -0.093 1.609
C -1.918 -1.267 -0.654
H -1.455 1.414 -1.824
H -1.359 3.076 -1.242
C 1.577 -1.699 -0.216
C 0.088 2.683 1.384
H 2.453 0.700 0.573
N 2.001 0.731 -0.335
H 0.136 2.142 -1.463
H 0.276 2.352 2.406
C -0.909 2.086 -1.164
C -0.128 -0.074 0.612
C -0.357 -2.582 0.719
H 1.028 2.762 0.843

Frequencies (harmonic, cm-1): 70, 89, 116, 128, 181, 183, 211, 213, 233, 243, 266, 291, 306, 343, 351, 397, 420, 446, 542, 605, 643, 656, 687, 715, 729, 762, 818, 832, 873, 887, 910, 933, 967, 972, 983, 1027, 1046, 1096, 1128, 1148, 1175, 1191, 1226, 1255, 1292, 1294, 1305, 1321, 1339, 1353, 1370, 1383, 1410, 1428, 1464, 1476, 1484, 1492, 1492, 1502, 1656, 2170, 2948, 2979, 2984, 3032, 3035, 3047, 3056, 3089, 3113, 3118, 3121, 3138, 3139, 3460, 3475, 3563
Zero-point energy: 149.9 kcal/mol
Entropy at 298.15 K (vibrations below 60 cm^-1 counted as 60): 474.0 J/(mol K)
Rotational constants (GHz): 1.107, 0.704, 0.549